**Enthalpies of isomers (computed, gas phase, 298.15 K, machine-learned potential, ±2 kJ/mol)**

**C8H12O2S**

isomer	relative enthalpy (kJ/mol)
CC(=O)[C@H]1C[C@H](C=O)CCS1	0
O=C[C@H]1CCC[C@@H]2SOC[C@H]12	69
CCOc1cocc1CSC	107

**C7H14O2SSi**

isomer	relative enthalpy (kJ/mol)
C[Si](C)(C)[C@H]1COC(=O)[C@@H]1S	0
C[Si](C)(C)C(=S)CCC(=O)O	9
CC(=O)OC(=S)C[Si](C)(C)C	17
C[Si](C)(C)CC(=O)C(=O)CS	31
C[Si](C)(C)/C(O)=C/C(=O)CS	48
CC(=O)OCC(=S)[Si](C)(C)C	48
C[Si](C)(C)COC(=O)/C=C\S	52
COC(=O)CC(=S)[Si](C)(C)C	58
C[Si](C)(C)C1=CCCS1(=O)=O	74
C[Si](C)(C)[C@H](O)/C=C/C(=O)S	76
C[Si](C)(C)CC#CS(C)(=O)=O	223
C=C[C@H](OC/C=C/[SiH3])[S@@](C)=O	387

**C4H7N3S**

isomer	relative enthalpy (kJ/mol)
NCc1csc(N)n1	0
NCc1nc(N)cs1	7
NCc1nc(S)c[nH]1	9
CNCc1ncsn1	43
CN(C)c1nncs1	107